Electron affinities of radicals (calculated, isolated molecules, 298.15 K, machine-learned potential, ±2 kJ/mol)

radical	anion	electron affinity (kJ/mol)
Cc1ccc(C2=CC2CC[O])cc1	Cc1ccc(C2=CC2CC[O-])cc1	206
[CH2]C(=O)NC1=CC1SC	[CH2-]C(=O)NC1=CC1SC	210
Cc1ccc(C2C=C2[CH]C#N)cc1	Cc1ccc(C2C=C2[CH-]C#N)cc1	217
CSC1C=C1[N]C(C)=O	CSC1C=C1[N-]C(C)=O	276